Distorted molecules: computed forces (eV/Å, ±0.009) and positions (Å); atoms in the order of the SMILES, hydrogens last

CC/C=N\OC(=O)CC1CCC1

Energy above the relaxed shape: 10.882 eV

atom Fx Fy Fz x y z
C1 2.355 -7.207 8.012 0.586 2.615 3.365
C2 2.920 8.711 -1.384 1.526 2.810 2.438
C3 1.627 -10.405 -0.725 0.898 3.052 1.192
N4 -0.117 0.032 0.019 0.630 1.994 0.445
O5 -0.818 0.303 -0.079 1.104 0.739 1.013
C6 1.213 3.507 -1.159 0.669 -0.478 0.347
O7 -0.117 -1.330 0.632 1.133 -1.462 0.784
C8 12.563 -5.800 -2.460 -0.032 -0.246 -0.992
C9 -13.806 3.211 1.419 -0.090 -1.545 -1.712
C10 2.731 -4.318 -4.023 -1.171 -2.474 -1.015
C11 15.005 -2.755 7.299 -1.662 -3.067 -2.516
C12 2.755 10.206 -0.236 -1.118 -1.919 -2.959
H13 -8.330 8.171 0.125 -0.065 3.220 3.488
H14 -1.045 -2.710 -0.968 0.082 1.726 3.456
H15 1.150 -0.062 -1.205 0.852 2.650 4.481
H16 0.217 -2.227 -0.517 1.895 3.922 2.721
H17 3.563 -2.906 -0.484 2.291 2.195 2.484
H18 -2.265 6.699 -2.972 0.574 3.774 0.684
H19 -0.019 0.326 0.882 0.601 0.392 -1.634
H20 -11.785 6.108 1.700 -0.795 0.169 -0.862
H21 10.231 -6.102 -0.572 0.641 -2.054 -1.724
H22 1.678 -1.403 0.650 -0.940 -3.246 -0.341
H23 -4.846 3.607 2.397 -1.889 -2.140 -0.466
H24 -1.953 2.838 1.077 -0.932 -4.079 -2.837
H25 -15.090 -3.912 -3.035 -2.467 -3.285 -2.703
H26 0.344 -2.484 -0.218 -1.701 -0.887 -3.011
H27 1.840 -0.101 -4.175 -0.442 -1.923 -3.687

COC(=O)C/C(O)=C\B(O)O

Energy above the relaxed shape: 5.338 eV

atom Fx Fy Fz x y z
C1 -18.907 -20.484 -5.985 3.471 0.103 0.963
O2 -2.120 -2.565 -2.257 2.162 0.704 1.160
C3 3.602 -0.802 0.847 0.984 -0.152 0.641
O4 0.619 4.069 0.768 1.036 -1.360 0.344
C5 0.163 -1.871 5.834 -0.211 0.723 0.698
C6 -1.086 0.320 -2.096 -0.849 0.948 -0.520
O7 -0.001 -0.756 1.354 -0.393 2.160 -0.967
C8 1.808 7.041 -4.400 -1.707 0.088 -1.130
B9 -1.497 -4.192 2.415 -2.288 -1.125 -0.671
O10 1.796 -2.285 1.490 -3.609 -1.444 -0.850
O11 0.834 0.620 -0.654 -1.582 -2.011 0.124
H12 0.590 2.935 -1.744 3.433 -0.954 1.662
H13 17.594 16.722 8.197 4.013 0.619 1.214
H14 -0.224 0.546 0.132 3.631 -0.301 -0.044
H15 0.349 0.137 -1.288 -0.049 1.553 1.413
H16 0.032 -0.070 -0.580 -0.869 0.113 1.360
H17 -0.667 0.659 -2.699 -0.640 2.183 -1.851
H18 0.327 -1.683 2.161 -2.036 0.644 -2.159
H19 -1.510 2.069 -1.543 -4.142 -0.873 -1.311
H20 -1.700 -0.410 0.048 -0.592 -1.832 0.110